## Enthalpies of homolysis (computed, gas phase, 298.15 K, from a machine-learned potential, ±0.02 eV)

### ClCC1C=CCCC1

bond: radicals formed, enthalpy of homolysis (eV)
C-C: [CH2]Cl + [CH]1C=CCCC1, 3.163
C-H: ClC[C]1C=CCCC1 + [H], 3.550
C-H: ClCC1C=C[CH]CC1 + [H], 3.641
C-Cl: [Cl] + [CH2]C1C=CCCC1, 3.721
C-H: Cl[CH]C1C=CCCC1 + [H], 4.240
C-H: ClCC1C=CC[CH]C1 + [H], 4.266
C-H: ClCC1[CH]CCC=C1 + [H], 4.307
C-H: ClCC1C=[C]CCC1 + [H], 4.735
C-H: ClCC1[C]=CCCC1 + [H], 4.751

### ClCC1CC=CCC1

C-H: ClCC1C[CH]C=CC1 + [H], 3.649
C-H: ClCC1[CH]C=CCC1 + [H], 3.665
C-Cl: [Cl] + [CH2]C1CC=CCC1, 3.703
C-C: [CH2]Cl + [CH]1CC=CCC1, 3.831
C-H: ClC[C]1CC=CCC1 + [H], 4.135
C-H: Cl[CH]C1CC=CCC1 + [H], 4.236
C-H: ClCC1[CH]CC=CC1 + [H], 4.306
C-H: ClCC1C[C]=CCC1 + [H], 4.754
C-H: ClCC1CC=[C]CC1 + [H], 4.757